Computed acidities (isolated molecules, 298.15 K, ±0.5 kcal/mol):

CSC=C(O)CCC#N

ion formed,atom,deprotonation enthalpy (kcal/mol)
CSC=C([O-])CCC#N,O,339.3
CSC=C(O)C[CH-]C#N,C,368.1

C#Cc1cccc(C=CCOC(C)=O)c1

ion formed,atom,deprotonation enthalpy (kcal/mol)
C#Cc1cccc(C=CCOC([CH2-])=O)c1,C,367.1
[C-]#Cc1cccc(C=CCOC(C)=O)c1,C,368.1

CC(=O)c1cccc(C=Cc2ccncc2)c1

ion formed,atom,deprotonation enthalpy (kcal/mol)
[CH2-]C(=O)c1cccc(C=Cc2ccncc2)c1,C,356.8

C=CC(CC(=O)O)OC=N

ion formed,atom,deprotonation enthalpy (kcal/mol)
C=CC(CC(=O)[O-])OC=N,O,337.6
C=CC([CH-]C(=O)O)OC=N,C,352.2

O=[N+]([O-])CC(O)=Cc1ccccc1

ion formed,atom,deprotonation enthalpy (kcal/mol)
O=[N+]([O-])[CH-]C(O)=Cc1ccccc1,C,325.2
O=[N+]([O-])CC([O-])=Cc1ccccc1,O,331.0

CC(Cl)CCN

ion formed,atom,deprotonation enthalpy (kcal/mol)
CC(Cl)CC[NH-],N,388.3

NC(=O)C1CCC(=O)O1

ion formed,atom,deprotonation enthalpy (kcal/mol)
[NH-]C(=O)C1CCC(=O)O1,N,349.9
NC(=O)C1C[CH-]C(=O)O1,C,359.4
NC(=O)[C-]1CCC(=O)O1,C,367.3

CP(C)C(CO)CC(F)F

ion formed,atom,deprotonation enthalpy (kcal/mol)
CP(C)C(C[O-])CC(F)F,O,360.5

Cc1ccc(CC(N)=O)cc1

ion formed,atom,deprotonation enthalpy (kcal/mol)
Cc1ccc(CC([NH-])=O)cc1,N,358.3
Cc1ccc([CH-]C(N)=O)cc1,C,358.5

CC(=O)CCCO

ion formed,atom,deprotonation enthalpy (kcal/mol)
CC(=O)[CH-]CCO,C,354.8
[CH2-]C(=O)CCCO,C,355.5

C=CC(NC(C)=O)SC=C[Si](C)(C)C

ion formed,atom,deprotonation enthalpy (kcal/mol)
C=CC([N-]C(C)=O)SC=C[Si](C)(C)C,N,345.6
C=CC(NC([CH2-])=O)SC=C[Si](C)(C)C,C,362.7